# Calculated bond dissociation enthalpy by substituent (gas phase, 298.15 K, machine-learned potential, ±0.02 eV)

substituent: molecule | product | bond dissociation enthalpy (eV)
isopropyl: CC(C)C(N)C(=O)OCC1CC1 | CC(C)C([NH])C(=O)OCC1CC1 + [H] | 4.350
cyclopropyl: NC(C(=O)OCC1CC1)C1CC1 | [NH]C(C(=O)OCC1CC1)C1CC1 + [H] | 4.385
benzyl: NC(Cc1ccccc1)C(=O)OCC1CC1 | [NH]C(Cc1ccccc1)C(=O)OCC1CC1 + [H] | 4.386
methylthio: CSC(N)C(=O)OCC1CC1 | CSC([NH])C(=O)OCC1CC1 + [H] | 4.399
amino: NC(N)C(=O)OCC1CC1 | [NH]C(N)C(=O)OCC1CC1 + [H] | 4.402
hydroxymethyl: NC(CO)C(=O)OCC1CC1 | [NH]C(CO)C(=O)OCC1CC1 + [H] | 4.425
acetamido: CC(=O)NC(N)C(=O)OCC1CC1 | CC(=O)NC([NH])C(=O)OCC1CC1 + [H] | 4.446
hydroxy: NC(O)C(=O)OCC1CC1 | [NH]C(O)C(=O)OCC1CC1 + [H] | 4.449
dimethylamino: CN(C)C(N)C(=O)OCC1CC1 | CN(C)C([NH])C(=O)OCC1CC1 + [H] | 4.484
carboxy: NC(C(=O)O)C(=O)OCC1CC1 | [NH]C(C(=O)O)C(=O)OCC1CC1 + [H] | 4.496
formyl: NC(C=O)C(=O)OCC1CC1 | [NH]C(C=O)C(=O)OCC1CC1 + [H] | 4.536
nitro: NC(C(=O)OCC1CC1)[N+](=O)[O-] | [NH]C(C(=O)OCC1CC1)[N+](=O)[O-] + [H] | 4.640

ethyl: CCCNC(=O)C(N)C#N | CCCNC(=O)[CH]C#N + [NH2] | 3.257
cyclopropyl: N#CC(N)C(=O)NCC1CC1 | N#C[CH]C(=O)NCC1CC1 + [NH2] | 3.260
vinyl: C=CCNC(=O)C(N)C#N | C=CCNC(=O)[CH]C#N + [NH2] | 3.263
ethynyl: C#CCNC(=O)C(N)C#N | C#CCNC(=O)[CH]C#N + [NH2] | 3.266
methoxy: COCNC(=O)C(N)C#N | COCNC(=O)[CH]C#N + [NH2] | 3.267
mercapto: N#CC(N)C(=O)NCS | N#C[CH]C(=O)NCS + [NH2] | 3.268
chloro: N#CC(N)C(=O)NCCl | N#C[CH]C(=O)NCCl + [NH2] | 3.269
carboxy: N#CC(N)C(=O)NCC(=O)O | N#C[CH]C(=O)NCC(=O)O + [NH2] | 3.270
phenyl: N#CC(N)C(=O)NCc1ccccc1 | N#C[CH]C(=O)NCc1ccccc1 + [NH2] | 3.270
trifluoromethyl: N#CC(N)C(=O)NCC(F)(F)F | N#C[CH]C(=O)NCC(F)(F)F + [NH2] | 3.286
carbamoyl: N#CC(N)C(=O)NCC(N)=O | N#C[CH]C(=O)NCC(N)=O + [NH2] | 3.291
cyano: N#CCNC(=O)C(N)C#N | N#C[CH]C(=O)NCC#N + [NH2] | 3.292

bromo: O=C1CC(Br)CCN1C(F)(F)F | O=C1[CH]C(Br)CCN1C(F)(F)F + [H] | 4.003
mercapto: O=C1CC(S)CCN1C(F)(F)F | O=C1[CH]C(S)CCN1C(F)(F)F + [H] | 4.023
acetyl: CC(=O)C1CCN(C(F)(F)F)C(=O)C1 | CC(=O)C1[CH]C(=O)N(C(F)(F)F)CC1 + [H] | 4.036
phenyl: O=C1CC(c2ccccc2)CCN1C(F)(F)F | O=C1[CH]C(c2ccccc2)CCN1C(F)(F)F + [H] | 4.039
dimethylamino: CN(C)C1CCN(C(F)(F)F)C(=O)C1 | CN(C)C1[CH]C(=O)N(C(F)(F)F)CC1 + [H] | 4.052
ethyl: CCC1CCN(C(F)(F)F)C(=O)C1 | CCC1[CH]C(=O)N(C(F)(F)F)CC1 + [H] | 4.057
cyclopropyl: O=C1CC(C2CC2)CCN1C(F)(F)F | O=C1[CH]C(C2CC2)CCN1C(F)(F)F + [H] | 4.058
aminomethyl: NCC1CCN(C(F)(F)F)C(=O)C1 | NCC1[CH]C(=O)N(C(F)(F)F)CC1 + [H] | 4.073
carboxy: O=C(O)C1CCN(C(F)(F)F)C(=O)C1 | O=C(O)C1[CH]C(=O)N(C(F)(F)F)CC1 + [H] | 4.084
amino: NC1CCN(C(F)(F)F)C(=O)C1 | NC1[CH]C(=O)N(C(F)(F)F)CC1 + [H] | 4.121
methoxy: COC1CCN(C(F)(F)F)C(=O)C1 | COC1[CH]C(=O)N(C(F)(F)F)CC1 + [H] | 4.141
nitro: O=C1CC([N+](=O)[O-])CCN1C(F)(F)F | O=C1[CH]C([N+](=O)[O-])CCN1C(F)(F)F + [H] | 4.160